## Conformers, computed (isolated molecules, atoms numbered as in the SMILES, hydrogens last, ±0.4 kJ/mol)

### N#C[C@@H](C=O)CB(O)O

conformer  shape                                                                                       ΔE (kJ/mol)
1          C2-C3-C4-O5 135°; C2-C3-C6-B7 176°; C3-C6-B7-O8 -35°; C6-B7-O8-H14 -179°; C6-B7-O9-H15 -7°  0.00
2          C2-C3-C4-O5 167°; C2-C3-C6-B7 -63°; C3-C6-B7-O8 -11°; C6-B7-O8-H14 -180°; C6-B7-O9-H15 -1°  7.21
3          C2-C3-C4-O5 165°; C2-C3-C6-B7 -62°; C3-C6-B7-O8 -11°; C6-B7-O8-H14 179°; C6-B7-O9-H15 178°  15.25
4          C2-C3-C4-O5 3°; C2-C3-C6-B7 64°; C3-C6-B7-O8 -152°; C6-B7-O8-H14 -178°; C6-B7-O9-H15 -179°  20.29

### C=C/C=C(/C(=O)O)C(=O)Cc1ccccc1

conformer  shape                                                                                         ΔE (kJ/mol)
1          C1-C2-C3-C4 179°; C3-C4-C5-O6 -173°; C4-C5-O7-H21 -178°; C3-C4-C8-O9 42°; C4-C8-C10-C11 52°   0.00
2          C1-C2-C3-C4 -179°; C3-C4-C5-O6 172°; C4-C5-O7-H21 178°; C3-C4-C8-O9 -41°; C4-C8-C10-C11 -51°  0.00
3          C1-C2-C3-C4 178°; C3-C4-C5-O6 6°; C4-C5-O7-H21 177°; C3-C4-C8-O9 49°; C4-C8-C10-C11 53°       5.49
4          C1-C2-C3-C4 177°; C3-C4-C5-O6 8°; C4-C5-O7-H21 178°; C3-C4-C8-O9 46°; C4-C8-C10-C11 43°       5.70

### C=C/C=C(\C(=O)O)C(=O)Cc1ccccc1

conformer  shape                                                                                                                     ΔE (kJ/mol)
1          C1-C2-C3-C4 179°; C3-C4-C5-O6 15°; C4-C5-O7-H21 -4°; C3-C4-C8-O9 166°; C4-C8-C10-C11 83°; hydrogen bond O7-H···O9 1.67 Å  0.00
2          C1-C2-C3-C4 178°; C3-C4-C5-O6 -135°; C4-C5-O7-H21 180°; C3-C4-C8-O9 9°; C4-C8-C10-C11 59°                                 7.77
3          C1-C2-C3-C4 180°; C3-C4-C5-O6 34°; C4-C5-O7-H21 180°; C3-C4-C8-O9 18°; C4-C8-C10-C11 47°                                  10.79
4          C1-C2-C3-C4 179°; C3-C4-C5-O6 37°; C4-C5-O7-H21 -180°; C3-C4-C8-O9 15°; C4-C8-C10-C11 48°                                 10.82

### C[Si](C)(C)[C@@H](N[C@@H]1CCOC1)c1ncc(Cl)nc1C(N)=O

conformer  shape                                                                                                                              ΔE (kJ/mol)
1          C1-Si2-C5-N6 -46°; Si2-C5-N6-C7 -157°; C5-N6-C7-C8 60°; Si2-C5-C12-N13 -81°; N17-C18-C19-N20 -12°                                  0.00
2          C1-Si2-C5-N6 75°; Si2-C5-N6-C7 -165°; C5-N6-C7-C8 -172°; Si2-C5-C12-N13 -89°; N17-C18-C19-N20 -4°                                  1.60
3          C1-Si2-C5-N6 -44°; Si2-C5-N6-C7 -168°; C5-N6-C7-C8 -176°; Si2-C5-C12-N13 -88°; N17-C18-C19-N20 -6°                                 3.69
4          C1-Si2-C5-N6 111°; Si2-C5-N6-C7 -179°; C5-N6-C7-C8 180°; Si2-C5-C12-N13 97°; N17-C18-C19-N20 14°; hydrogen bond N6-H···O21 2.07 Å  13.01